Computed proton affinities (gas phase, 298.15 K, ±0.5 kcal/mol)

C#CC1CCCC(S)N1

ion formed	atom	proton affinity (kcal/mol)
C#CC1CCCC(S)[NH2+]1	N	222.1

Cc1nc(SCC=O)cnc1NO

ion formed	atom	proton affinity (kcal/mol)
Cc1[nH+]c(SCC=O)cnc1NO	N	223.7
Cc1nc(SCC=O)c[nH+]c1NO	N	221.6
Cc1nc(SCC=O)cnc1[NH2+]O	N	206.9
Cc1nc([SH+]CC=O)cnc1NO	S	199.1